Calculated enthalpies of isomers (gas phase, 298.15 K, machine-learned potential, ±0.2 kcal/mol)

C9H18OS

isomer,relative enthalpy (kcal/mol)
CC(C)(C)[C@H]1CCC[C@H](S)O1,0.0
CC(C)(C)[C@H]1CCC[C@@H](S)O1,0.4

C12H14FNO

isomer,relative enthalpy (kcal/mol)
C=CC/C(=N\Cc1ccc(F)cc1)OC,0.0
C=CC/C(=N/Cc1ccc(F)cc1)OC,3.9